Reaction energies, computed (isolated molecules, 298.15 K, machine-learned potential, ±0.6 kcal/mol)

reaction	heat of reaction (kcal/mol)	ΔG (kcal/mol)
CSc1csc(CN)n1 + methane, C = methylamine, CN + CSc1csc(C)n1	4.2	1.5
CSc1csc(CN)n1 + hydrogen peroxide, OO = CS(=O)c1csc(CN)n1 + water, O	-50.2	-48.9
CSc1csc(CN)n1 + nitric acid, O[N+](=O)[O-] = CSc1nc(CN)sc1[N+](=O)[O-] + water, O	-26.1	-24.5
CSc1csc(CN)n1 + chlorine, ClCl = CSc1nc(CN)sc1Cl + hydrogen chloride, Cl	-24.5	-24.3
C1=CCN(C2CC2)C=C1 + water, O = OC1CC=CCN1C1CC1	-8.3	3.6
C1=CCN(C2CC2)C=C1 + chlorine, ClCl = ClC1C=CC=CN1C1CC1 + hydrogen chloride, Cl	-39.7	-39.4
C1=CCN(C2CC2)C=C1 + ethylene, C=C = C1=CC2CCC1CN2C1CC1	-27.3	-13.3
C1=CCN(C2CC2)C=C1 + bromine, BrBr = BrC1C=CCN(C2CC2)C1Br	-29.7	-18.2
CCNC(=O)CBr + chlorine, ClCl = CCNC(=O)C(Cl)Br + hydrogen chloride, Cl	-23.6	-22.9
CCNC(=O)CBr + hydrogen chloride, Cl = CCNC(=O)CCl + hydrogen bromide, Br	2.0	2.0
CCNC(=O)CBr + ammonia, N = CCNC(=O)CN + hydrogen bromide, Br	2.5	3.2
CCNC(=O)CBr + methane, C = ethane, CC + CNC(=O)CBr	4.7	3.3
CN(C)C1C=C1 + hydrogen chloride, Cl = CN(C)C1CC1Cl	-37.7	-26.5
CN(C)C1C=C1 + bromine, BrBr = CN(C)C1C(Br)C1Br	-47.5	-35.8
CN(C)C1C=C1 + water, O = CN(C)C1CC1O	-33.6	-21.4
CN(C)C1C=C1 + chlorine, ClCl = CN(CCl)C1C=C1 + hydrogen chloride, Cl	-34.6	-34.4
O=CCOC=O + water, O = O=CCO + formic acid, O=CO	0.3	-0.9
O=CCOC=O + methane, C = formaldehyde, C=O + CCOC=O	6.6	5.1
O=CCOC=O + hydrogen, [H][H] = O=COCCO	-20.3	-11.5
O=CCOC=O + chlorine, ClCl = O=COC(Cl)C=O + hydrogen chloride, Cl	-26.3	-26.3
N#Cc1nc(O)cs1 + methane, C = hydrogen cyanide, C#N + Cc1nc(O)cs1	1.8	0.7
N#Cc1nc(O)cs1 + water, O = NC(=O)c1nc(O)cs1	-25.3	-14.2
N#Cc1nc(O)cs1 + chlorine, ClCl = N#Cc1nc(O)c(Cl)s1 + hydrogen chloride, Cl	-22.6	-22.2
N#Cc1nc(O)cs1 + nitric acid, O[N+](=O)[O-] = N#Cc1nc(O)c([N+](=O)[O-])s1 + water, O	-24.5	-22.7
Oc1coc(F)n1 + nitric acid, O[N+](=O)[O-] = O=[N+]([O-])c1oc(F)nc1O + water, O	-25.8	-24.0
Oc1coc(F)n1 + chlorine, ClCl = Oc1nc(F)oc1Cl + hydrogen chloride, Cl	-23.5	-23.2
CSC1CCC1Cl + hydrogen peroxide, OO = CS(=O)C1CCC1Cl + water, O	-53.1	-51.2
CSC1CCC1Cl + hydrogen, [H][H] = CSC(C)C(C)Cl	-34.0	-26.3
CSC1CCC1Cl = CSC1C=CC1 + hydrogen chloride, Cl	21.0	10.5
CSC1CCC1Cl + water, O = CSC1CCC1O + hydrogen chloride, Cl	4.0	5.2